## Conformers, calculated (gas phase, atoms numbered as in the SMILES, hydrogens last, ±0.4 kJ/mol)

### NC(=O)[C@H]1CC[C@H]2CCCCCC[C@H]2NC1

conformer: shape, relative energy (kJ/mol)
1: H17-N1-C2-O3 174°; N1-C2-C4-C5 -86°; hydrogen bond N1-H···N15 2.01 Å, 0.00
2: H17-N1-C2-O3 -3°; N1-C2-C4-C5 -96°; hydrogen bond N1-H···N15 2.00 Å, 0.06
3: H17-N1-C2-O3 177°; N1-C2-C4-C5 121°, 9.75
4: H17-N1-C2-O3 -164°; N1-C2-C4-C5 -180°, 12.40
5: H17-N1-C2-O3 -173°; N1-C2-C4-C5 -33°, 14.03

### NC(=O)[C@H]1CC[C@H]2CCCCCC[C@@H]2NC1

1: H17-N1-C2-O3 -167°; N1-C2-C4-C5 -101°; hydrogen bond N1-H···N15 2.04 Å, 0.00
2: H17-N1-C2-O3 178°; N1-C2-C4-C5 114°, 9.12
3: H17-N1-C2-O3 -173°; N1-C2-C4-C5 -16°, 12.41
4: H17-N1-C2-O3 3°; N1-C2-C4-C5 115°, 18.04